## Conformers, computed (isolated molecules, atoms numbered as in the SMILES, hydrogens last, ±0.1 kcal/mol)

### C[S@](=O)CC(=O)C[C@@H](O)c1ccccc1

conformer: shape | energy above the lowest (kcal/mol)
1: C1-S2-C4-C5 57°; S2-C4-C5-O6 -103°; C4-C5-C7-C8 -126°; C5-C7-C8-O9 56°; C7-C8-O9-H24 38°; hydrogen bond O9-H···O3 1.85 Å | 0.00
2: C1-S2-C4-C5 50°; S2-C4-C5-O6 -105°; C4-C5-C7-C8 -157°; C5-C7-C8-O9 -62°; C7-C8-O9-H24 53°; hydrogen bond O9-H···O6 2.01 Å | 0.40
3: C1-S2-C4-C5 54°; S2-C4-C5-O6 -106°; C4-C5-C7-C8 47°; C5-C7-C8-O9 -70°; C7-C8-O9-H24 -28°; hydrogen bond O9-H···O3 1.89 Å | 0.74
4: C1-S2-C4-C5 51°; S2-C4-C5-O6 -101°; C4-C5-C7-C8 179°; C5-C7-C8-O9 59°; C7-C8-O9-H24 -65°; hydrogen bond O9-H···O6 2.08 Å | 2.05
5: C1-S2-C4-C5 -70°; S2-C4-C5-O6 -1°; C4-C5-C7-C8 -118°; C5-C7-C8-O9 -69°; C7-C8-O9-H24 40°; hydrogen bond O9-H···O6 2.03 Å | 3.54

### Oc1ccccc1OC[C@H]1CC[C@H]2O[C@H]2CC1

1: H18-O1-C2-C3 -179°; C6-C7-O8-C9 2°; C7-O8-C9-C10 179°; O8-C9-C10-C11 63° | 0.00
2: H18-O1-C2-C3 -178°; C6-C7-O8-C9 -8°; C7-O8-C9-C10 -76°; O8-C9-C10-C11 176° | 0.38
3: H18-O1-C2-C3 -179°; C6-C7-O8-C9 -3°; C7-O8-C9-C10 -179°; O8-C9-C10-C11 63° | 1.72

### c1ccc(C[C@H]2N[C@@H]2c2ccncc2)cc1

1: C3-C4-C5-C6 -92°; C4-C5-C6-N7 -39°; N7-C8-C9-C10 166° | 0.00
2: C3-C4-C5-C6 91°; C4-C5-C6-N7 -160°; N7-C8-C9-C10 171° | 1.16
3: C3-C4-C5-C6 85°; C4-C5-C6-N7 78°; N7-C8-C9-C10 168° | 1.61
4: C3-C4-C5-C6 -87°; C4-C5-C6-N7 -156°; N7-C8-C9-C10 -126° | 2.71